Calculated proton affinities (gas phase, 298.15 K, ±2 kJ/mol)

C=Cc1ncc(C(C)(C)C)cn1

ion formed: atom; proton affinity (kJ/mol)
- C=Cc1ncc(C(C)(C)C)c[nH+]1: N; 939.0

COc1ccc(C2C(=O)NC(=O)C2B(O)O)cc1

- COc1ccc(C2C(=O)NC(=[OH+])C2B(O)O)cc1: O; 870.4
- COc1ccc(C2C(=[OH+])NC(=O)C2B(O)O)cc1: O; 860.5
- C[OH+]c1ccc(C2C(=O)NC(=O)C2B(O)O)cc1: O; 785.2

O=C(CCCO)C(=O)Cc1ccccc1

- O=C(Cc1ccccc1)C(=[OH+])CCCO: O; 873.5
- O=C(CCCO)C(=[OH+])Cc1ccccc1: O; 870.7

CS(=O)(=O)C1CCC(C#N)CC1

- CS(=O)(=[OH+])C1CCC(C#N)CC1: O; 818.0
- CS(=O)(=O)C1CCC(C#[NH+])CC1: N; 798.9

FCCOC(F)(F)F

- FCC[OH+]C(F)(F)F: O; 685.8

CC(C)CC=CCOO

- CC(C)CC=CC[OH+]O: O; 778.5
- CC(C)CC=CCO[OH2+]: O; 757.0

C=Cc1csc(OC(C)=O)n1

- C=Cc1csc(OC(C)=O)[nH+]1: N; 930.7

CS(=O)(=O)c1ncc(O)cn1

- CS(=O)(=O)c1ncc(O)c[nH+]1: N; 881.4
- CS(=O)(=[OH+])c1ncc(O)cn1: O; 844.9
- CS(=O)(=O)c1ncc([OH2+])cn1: O; 653.8

NC1CC(C(=O)Nc2ncccn2)Cc2cc3ccccc3cc21

- NC1CC(C(=O)Nc2nccc[nH+]2)Cc2cc3ccccc3cc21: N; 997.8
- NC1CC(C(=[OH+])Nc2ncccn2)Cc2cc3ccccc3cc21: O; 988.3
- [NH3+]C1CC(C(=O)Nc2ncccn2)Cc2cc3ccccc3cc21: N; 972.3

C=CNC(C=C)c1ccc(C(F)(F)F)cc1

- C=C[NH2+]C(C=C)c1ccc(C(F)(F)F)cc1: N; 898.2

Sc1nnno1

- Sc1[nH+]nno1: N; 799.0
- Sc1n[nH+]no1: N; 760.0
- Sc1nn[nH+]o1: N; 724.1